## Proton affinities, calculated (gas phase, 298.15 K, ±1.9 kJ/mol)

### OCCc1nccnn1

ion formed,atom,proton affinity (kJ/mol)
OCCc1nccn[nH+]1,N,924.1
OCCc1nncc[nH+]1,N,886.8
OCCc1ncc[nH+]n1,N,882.6

### OCCc1nccs1

ion formed,atom,proton affinity (kJ/mol)
OCCc1[nH+]ccs1,N,945.2

### OCCc1ncn[nH]1

ion formed,atom,proton affinity (kJ/mol)
OCCc1[nH]nc[nH+]1,N,933.8
OCCc1nc[nH+][nH]1,N,894.5